# Tautomers, computed (isolated molecules, 298.15 K, ±2 kJ/mol)

tautomer A: tautomer B, ΔH (A to B) (kJ/mol), ΔG (A to B) (kJ/mol), B at equilibrium (%)
CCC=C(O)c1cccc(C(C)C)c1: CCCC(=O)c1cccc(C(C)C)c1, -48.9, -48.4, >99
C=C(O)Oc1cc2ccc(C=O)cc2o1: CC(=O)Oc1cc2ccc(C=O)cc2o1, -109.2, -110.7, >99
C=C(O)OC1CC(=O)N(F)C1: CC(=O)OC1CC(=O)N(F)C1, -110.8, -113.8, >99
C=C(O)OC1C=C(O)N(F)C1: CC(=O)OC1CC(=O)N(F)C1, -171.5, -174.1, >99
CC(=O)OC1C=C(O)N(F)C1: CC(=O)OC1CC(=O)N(F)C1, -60.9, -60.7, >99
COC(O)=C(CC=C(C)O)CCO: COC(=O)C(CCO)CCC(C)=O, -149.3, -145.7, >99
COC(O)=C(CCO)CCC(C)=O: COC(=O)C(CCO)CCC(C)=O, -78.2, -83.4, >99
C=C(O)CCC(CCO)C(=O)OC: COC(=O)C(CCO)CCC(C)=O, -50.1, -50.7, >99
COC(=O)C(CC=C(C)O)CCO: COC(=O)C(CCO)CCC(C)=O, -31.2, -32.6, >99
C=C(O)c1cc(N)ccc1[N+](=O)[O-]: CC(=O)c1cc(N)ccc1[N+](=O)[O-], -48.5, -51.7, >99
C=C(O)OCOC(=O)C(O)Br: CC(=O)OCOC(=O)C(O)Br, -108.7, -113.7, >99
CC(=O)OCOC(O)=C(O)Br: CC(=O)OCOC(=O)C(O)Br, -112.0, -113.7, >99
C=C(O)OCOC(O)C(=O)Br: CC(=O)OCOC(=O)C(O)Br, -149.2, -150.9, >99
C=C(O)OCOC(O)=C(O)Br: CC(=O)OCOC(=O)C(O)Br, -216.7, -221.1, >99
OC=CC(Cc1ccco1)c1cccs1: O=CCC(Cc1ccco1)c1cccs1, -37.6, -35.7, >99
CC(C)C(N=c1nc(P(C)C)[nH]s1)c1nncn1C(=O)O: CC(C)C(Nc1nc(P(C)C)ns1)c1nncn1C(=O)O, -49.9, -50.5, >99
CC(C)C(N=c1[nH]c(P(C)C)ns1)c1nncn1C(=O)O: CC(C)C(Nc1nc(P(C)C)ns1)c1nncn1C(=O)O, -24.6, -25.5, >99